# Conformers, calculated (gas phase, atoms numbered as in the SMILES, hydrogens last, ±0.1 kcal/mol)

## O=C(ONc1ncno1)c1c[nH]c(CN[C@H]2C[C@@H]3CCCC[C@@H]32)n1

conformer: shape | relative energy (kcal/mol)
1: O1-C2-O3-N4 0°; C2-O3-N4-C5 111°; O3-N4-C5-N6 -157°; O1-C2-C10-C11 -2°; N12-C13-C14-N15 -37°; hydrogen bond N4-H···O1 2.00 Å | 0.00
2: O1-C2-O3-N4 4°; C2-O3-N4-C5 103°; O3-N4-C5-N6 -159°; O1-C2-C10-C11 -171°; N12-C13-C14-N15 31° | 1.67
3: O1-C2-O3-N4 -4°; C2-O3-N4-C5 -76°; O3-N4-C5-N6 -19°; O1-C2-C10-C11 4°; N12-C13-C14-N15 32° | 1.89
4: O1-C2-O3-N4 166°; C2-O3-N4-C5 -70°; O3-N4-C5-N6 -15°; O1-C2-C10-C11 -20°; N12-C13-C14-N15 -40°; hydrogen bond N4-H···N24 1.99 Å | 2.62
5: O1-C2-O3-N4 2°; C2-O3-N4-C5 76°; O3-N4-C5-N6 -161°; O1-C2-C10-C11 -2°; N12-C13-C14-N15 110° | 4.28

## O=C(Oc1[nH]nc2c1CCCC2)c1n[nH]nc1C(F)(F)F

1: O1-C2-O3-C4 0°; C2-O3-C4-N5 0°; O1-C2-C13-N14 1°; N16-C17-C18-F19 0°; hydrogen bond N5-H···O1 2.11 Å | 0.00
2: O1-C2-O3-C4 0°; C2-O3-C4-N5 0°; O1-C2-C13-N14 178°; N16-C17-C18-F19 0°; hydrogen bond N5-H···O1 2.11 Å | 0.30
3: O1-C2-O3-C4 2°; C2-O3-C4-N5 -130°; O1-C2-C13-N14 -180°; N16-C17-C18-F19 -120° | 1.46
4: O1-C2-O3-C4 2°; C2-O3-C4-N5 127°; O1-C2-C13-N14 6°; N16-C17-C18-F19 -123° | 1.83

## O=C(Oc1[nH]nc2cc(/C=N\O)cnc12)c1ncon1

1: O1-C2-O3-C4 0°; C2-O3-C4-N5 0°; C8-C9-C10-N11 1°; C10-N11-O12-H24 -180°; O1-C2-C16-N17 0°; hydrogen bond N5-H···O1 2.07 Å | 0.00
2: O1-C2-O3-C4 0°; C2-O3-C4-N5 -2°; C8-C9-C10-N11 -1°; C10-N11-O12-H24 -180°; O1-C2-C16-N17 178°; hydrogen bond N5-H···O1 2.07 Å | 0.23
3: O1-C2-O3-C4 0°; C2-O3-C4-N5 3°; C8-C9-C10-N11 -177°; C10-N11-O12-H24 179°; O1-C2-C16-N17 3°; hydrogen bond N5-H···O1 2.07 Å | 0.91
4: O1-C2-O3-C4 0°; C2-O3-C4-N5 3°; C8-C9-C10-N11 -175°; C10-N11-O12-H24 180°; O1-C2-C16-N17 -177°; hydrogen bond N5-H···O1 2.07 Å | 1.14
5: O1-C2-O3-C4 -6°; C2-O3-C4-N5 116°; C8-C9-C10-N11 1°; C10-N11-O12-H24 -180°; O1-C2-C16-N17 0° | 1.56